Conformers, calculated (isolated molecules, atoms numbered as in the SMILES, hydrogens last, from a machine-learned potential, ±0.1 kcal/mol):

**C#C[C@]1(C)[C@H](N)[C@H](CC)C[C@@H]([N+](=O)[O-])[C@H]1/N=C/c1ccccc1**

{"conformer": "1", "shape": "C3-C5-N6-H29 -50°; C5-C7-C8-C9 164°; C10-C11-N12-O13 -178°; C11-C15-N16-C17 -111°; N16-C17-C18-C19 180°; C2 on C3 axial; C4 on C3 equatorial; N6 on C5 equatorial; C8 on C7 axial; N12 on C11 equatorial; N16 on C15 axial", "energy_above_the_lowest_kcal_per_mol": 0.00}
{"conformer": "2", "shape": "C3-C5-N6-H29 -175°; C5-C7-C8-C9 156°; C10-C11-N12-O13 -178°; C11-C15-N16-C17 -112°; N16-C17-C18-C19 1°; C2 on C3 axial; C4 on C3 equatorial; N6 on C5 equatorial; C8 on C7 axial; N12 on C11 equatorial; N16 on C15 axial", "energy_above_the_lowest_kcal_per_mol": 1.73}
{"conformer": "3", "shape": "C3-C5-N6-H29 -70°; C5-C7-C8-C9 102°; C10-C11-N12-O13 5°; C11-C15-N16-C17 -110°; N16-C17-C18-C19 2°; C2 on C3 axial; C4 on C3 equatorial; N6 on C5 equatorial; C8 on C7 axial; N12 on C11 equatorial; N16 on C15 axial", "energy_above_the_lowest_kcal_per_mol": 2.29}
{"conformer": "4", "shape": "C3-C5-N6-H29 67°; C5-C7-C8-C9 61°; C10-C11-N12-O13 -177°; C11-C15-N16-C17 -109°; N16-C17-C18-C19 1°; C2 on C3 axial; C4 on C3 equatorial; N6 on C5 equatorial; C8 on C7 axial; N12 on C11 equatorial; N16 on C15 axial", "energy_above_the_lowest_kcal_per_mol": 2.33}

**C#C[C@]1(C)[C@H](N)[C@@H](CC)C[C@@H]([N+](=O)[O-])[C@H]1/N=C\c1ccccc1**

{"conformer": "1", "shape": "C3-C5-N6-H29 -56°; C5-C7-C8-C9 54°; C10-C11-N12-O13 11°; C11-C15-N16-C17 -132°; N16-C17-C18-C19 54°; C2 on C3 axial; C4 on C3 equatorial; N6 on C5 equatorial; C8 on C7 equatorial; N12 on C11 equatorial; N16 on C15 axial", "energy_above_the_lowest_kcal_per_mol": 0.00}
{"conformer": "2", "shape": "C3-C5-N6-H29 169°; C5-C7-C8-C9 -176°; C10-C11-N12-O13 12°; C11-C15-N16-C17 -132°; N16-C17-C18-C19 -127°; C2 on C3 axial; C4 on C3 equatorial; N6 on C5 equatorial; C8 on C7 equatorial; N12 on C11 equatorial; N16 on C15 axial", "energy_above_the_lowest_kcal_per_mol": 0.04}
{"conformer": "3", "shape": "C3-C5-N6-H29 -73°; C5-C7-C8-C9 -177°; C10-C11-N12-O13 -160°; C11-C15-N16-C17 -105°; N16-C17-C18-C19 -62°; C2 on C3 axial; C4 on C3 equatorial; N6 on C5 equatorial; C8 on C7 equatorial; N12 on C11 equatorial; N16 on C15 axial", "energy_above_the_lowest_kcal_per_mol": 0.62}
{"conformer": "4", "shape": "C3-C5-N6-H29 170°; C5-C7-C8-C9 57°; C10-C11-N12-O13 -157°; C11-C15-N16-C17 -105°; N16-C17-C18-C19 -66°; C2 on C3 axial; C4 on C3 equatorial; N6 on C5 equatorial; C8 on C7 equatorial; N12 on C11 equatorial; N16 on C15 axial", "energy_above_the_lowest_kcal_per_mol": 0.79}
{"conformer": "5", "shape": "C3-C5-N6-H29 -55°; C5-C7-C8-C9 -94°; C10-C11-N12-O13 -168°; C11-C15-N16-C17 -132°; N16-C17-C18-C19 55°; C2 on C3 axial; C4 on C3 equatorial; N6 on C5 equatorial; C8 on C7 equatorial; N12 on C11 equatorial; N16 on C15 axial", "energy_above_the_lowest_kcal_per_mol": 1.30}

**CC(=O)N[C@]1(C(F)(F)F)CN[C@]2(C(=O)O)[C@H](C[C@@H]2NO)C1**

{"conformer": "1", "shape": "C1-C2-N4-C5 -175°; C2-N4-C5-C6 85°; N4-C5-C6-F7 61°; N11-C12-C13-O14 -143°; C12-C13-O15-H29 176°", "energy_above_the_lowest_kcal_per_mol": 0.00}
{"conformer": "2", "shape": "C1-C2-N4-C5 -171°; C2-N4-C5-C6 -80°; N4-C5-C6-F7 -55°; N11-C12-C13-O14 -157°; C12-C13-O15-H29 -11°; hydrogen bond N11-H···O20 2.20 Å; hydrogen bond O15-H···N11 1.90 Å", "energy_above_the_lowest_kcal_per_mol": 2.08}
{"conformer": "3", "shape": "C1-C2-N4-C5 -179°; C2-N4-C5-C6 -178°; N4-C5-C6-F7 -54°; N11-C12-C13-O14 28°; C12-C13-O15-H29 177°; N4 on C5 equatorial; C6 on C5 axial; C13 on C12 axial; C18 on C12 equatorial; C17 on C16 equatorial", "energy_above_the_lowest_kcal_per_mol": 2.28}
{"conformer": "4", "shape": "C1-C2-N4-C5 -179°; C2-N4-C5-C6 180°; N4-C5-C6-F7 -49°; N11-C12-C13-O14 -154°; C12-C13-O15-H29 -8°; N4 on C5 equatorial; C6 on C5 axial; C13 on C12 axial; C18 on C12 equatorial; C17 on C16 equatorial; hydrogen bond O15-H···N11 1.94 Å", "energy_above_the_lowest_kcal_per_mol": 3.30}

**CC(=O)N[C@]1(C(F)(F)F)CN[C@]2(C(=O)O)[C@@H](C[C@H]2NO)C1**

{"conformer": "1", "shape": "C1-C2-N4-C5 174°; C2-N4-C5-C6 -82°; N4-C5-C6-F7 -63°; N11-C12-C13-O14 10°; C12-C13-O15-H29 -174°", "energy_above_the_lowest_kcal_per_mol": 0.00}
{"conformer": "2", "shape": "C1-C2-N4-C5 -173°; C2-N4-C5-C6 -179°; N4-C5-C6-F7 67°; N11-C12-C13-O14 168°; C12-C13-O15-H29 -177°; hydrogen bond N19-H···O14 2.17 Å", "energy_above_the_lowest_kcal_per_mol": 2.49}
{"conformer": "3", "shape": "C1-C2-N4-C5 178°; C2-N4-C5-C6 164°; N4-C5-C6-F7 -59°; N11-C12-C13-O14 -175°; C12-C13-O15-H29 -179°; hydrogen bond N19-H···O14 2.27 Å", "energy_above_the_lowest_kcal_per_mol": 2.96}
{"conformer": "4", "shape": "C1-C2-N4-C5 173°; C2-N4-C5-C6 -80°; N4-C5-C6-F7 -174°; N11-C12-C13-O14 -130°; C12-C13-O15-H29 -180°", "energy_above_the_lowest_kcal_per_mol": 3.46}
{"conformer": "5", "shape": "C1-C2-N4-C5 -178°; C2-N4-C5-C6 -172°; N4-C5-C6-F7 -54°; N11-C12-C13-O14 -140°; C12-C13-O15-H29 179°", "energy_above_the_lowest_kcal_per_mol": 3.61}

**CC(=O)N[C@]1(C(F)(F)F)CN[C@@]2(C(=O)O)[C@H](C[C@H]2NO)C1**

{"conformer": "1", "shape": "C1-C2-N4-C5 176°; C2-N4-C5-C6 176°; N4-C5-C6-F7 -66°; N11-C12-C13-O14 165°; C12-C13-O15-H29 3°; hydrogen bond N11-H···O20 2.29 Å; hydrogen bond N11-H···O3 2.14 Å; hydrogen bond O15-H···N11 1.90 Å", "energy_above_the_lowest_kcal_per_mol": 0.00}
{"conformer": "2", "shape": "C1-C2-N4-C5 14°; C2-N4-C5-C6 -90°; N4-C5-C6-F7 67°; N11-C12-C13-O14 -2°; C12-C13-O15-H29 178°; N4 on C5 axial; C6 on C5 equatorial; C13 on C12 axial; C18 on C12 axial; C17 on C16 axial", "energy_above_the_lowest_kcal_per_mol": 3.15}
{"conformer": "3", "shape": "C1-C2-N4-C5 -24°; C2-N4-C5-C6 103°; N4-C5-C6-F7 179°; N11-C12-C13-O14 175°; C12-C13-O15-H29 -178°; N4 on C5 axial; C6 on C5 equatorial; C13 on C12 axial; C18 on C12 axial; C17 on C16 axial", "energy_above_the_lowest_kcal_per_mol": 3.41}
{"conformer": "4", "shape": "C1-C2-N4-C5 15°; C2-N4-C5-C6 -90°; N4-C5-C6-F7 66°; N11-C12-C13-O14 175°; C12-C13-O15-H29 -178°; N4 on C5 axial; C6 on C5 equatorial; C13 on C12 axial; C18 on C12 axial; C17 on C16 axial", "energy_above_the_lowest_kcal_per_mol": 3.66}
{"conformer": "5", "shape": "C1-C2-N4-C5 176°; C2-N4-C5-C6 87°; N4-C5-C6-F7 -59°; N11-C12-C13-O14 -30°; C12-C13-O15-H29 175°", "energy_above_the_lowest_kcal_per_mol": 4.18}

**CCN[N+](=O)[O-]**

{"conformer": "1", "shape": "C1-C2-N3-N4 -65°; C2-N3-N4-O5 155°", "energy_above_the_lowest_kcal_per_mol": 0.00}
{"conformer": "2", "shape": "C1-C2-N3-N4 -175°; C2-N3-N4-O5 157°", "energy_above_the_lowest_kcal_per_mol": 0.40}